# Isomers, calculated (gas phase, 298.15 K)

## C15H14O3 (±1.2 kJ/mol)

| isomer | ΔH relative to the lowest isomer listed (kJ/mol) |
| --- | --- |
| O[C@H](/C=C/Oc1ccccc1)Oc1ccccc1 | 0 |
| O[C@H](/C=C\Oc1ccccc1)Oc1ccccc1 | 3 |

## C8H16N4O3SSi (±3 kJ/mol)

| isomer | ΔH relative to the lowest isomer listed (kJ/mol) |
| --- | --- |
| C[Si](C)(C)[C@]1(S(N)(=O)=O)Cc2c(O)n[nH]c2N1 | 0 |
| COC[Si@](C)(CCC[N+](=O)[O-])Cc1nnsn1 | 303 |

## C18H28F2N2O2 (±1.4 kJ/mol)

| isomer | ΔH relative to the lowest isomer listed (kJ/mol) |
| --- | --- |
| N[C@H](CO)[C@H]1CC[C@@](CCO)(C(F)F)[C@@H]1CCCc1cccnc1 | 0 |
| N[C@H](CO)[C@@H]1CC[C@](CCO)(C(F)F)[C@H]1CCCc1cccnc1 | 2 |
| N[C@H](CO)[C@H]1CC[C@@](CCO)(C(F)F)[C@H]1CCCc1cccnc1 | 3 |
| N[C@H](CO)[C@@H]1CC[C@](CCO)(C(F)F)[C@@H]1CCCc1cccnc1 | 21 |

## C14H17NO (±1.1 kJ/mol)

| isomer | ΔH relative to the lowest isomer listed (kJ/mol) |
| --- | --- |
| CC(C)(C)/C=C/[C@H](O)c1ccc(C#N)cc1 | 0 |
| CC(C)(C)/C=C\[C@H](O)c1ccc(C#N)cc1 | 20 |

## C4H7N3O4 (±0.9 kJ/mol)

| isomer | ΔH relative to the lowest isomer listed (kJ/mol) |
| --- | --- |
| NCCC(=O)O/N=C/[N+](=O)[O-] | 0 |
| NCCC(=O)O/N=C\[N+](=O)[O-] | 6 |

## C10H10O4 (±1 kJ/mol)

| isomer | ΔH relative to the lowest isomer listed (kJ/mol) |
| --- | --- |
| O=C(O)[C@H]1CC[C@H](c2ccco2)C1=O | 0 |
| O=C(O)[C@H]1CC[C@@H](c2ccco2)C1=O | 3 |

## C8H9BrN2O2 (±2 kJ/mol)

| isomer | ΔH relative to the lowest isomer listed (kJ/mol) |
| --- | --- |
| COC(=O)c1cc(Br)cc(CN)n1 | 0 |
| COc1oc(C)nc1C#C[C@H](N)Br | 220 |
| N[C@H](CBr)c1ccc([N+](=O)[O-])cc1 | 239 |
| CN(C)c1cc(Br)cc([N+](=O)[O-])c1 | 290 |

## C7H15N3O (±0.9 kJ/mol)

| isomer | ΔH relative to the lowest isomer listed (kJ/mol) |
| --- | --- |
| CC(=O)N[C@H]1CNCN[C@H]1C | 0 |
| CC(=O)N[C@H]1CNCN[C@@H]1C | 6 |